Computed bonds broken and formed (gas phase, 298.15 K, bond dissociation enthalpies in kJ/mol, from a machine-learned potential, ±2 kJ/mol)

Oc1ccc(Cl)nn1 + water, O → hydrogen peroxide, OO + Clc1cccnn1: ΔH 312 kJ/mol
  broken: O-C in Oc1ccc(Cl)nn1 485, O-H in water, O 496
  formed: O-O in hydrogen peroxide, OO 210, C-H in Clc1cccnn1 459